**Proton affinities (calculated, isolated molecules, 298.15 K, ±0.5 kcal/mol)**

C=CCCC(Cl)SC

| ion formed | atom | proton affinity (kcal/mol) |
| --- | --- | --- |
| C=CCCC(Cl)[SH+]C | S | 197.1 |

C=Cc1cccc(C(=O)NCC(C)=O)c1

| ion formed | atom | proton affinity (kcal/mol) |
| --- | --- | --- |
| C=Cc1cccc(C(=[OH+])NCC(C)=O)c1 | O | 219.3 |

O=C(NCCO)c1cccc(F)c1

| ion formed | atom | proton affinity (kcal/mol) |
| --- | --- | --- |
| OCCNC(=[OH+])c1cccc(F)c1 | O | 221.6 |

FC(F)(F)c1ccc(-c2ccccc2)nc1

| ion formed | atom | proton affinity (kcal/mol) |
| --- | --- | --- |
| FC(F)(F)c1ccc(-c2ccccc2)[nH+]c1 | N | 220.8 |

COc1cnc([N+](=O)[O-])cn1

| ion formed | atom | proton affinity (kcal/mol) |
| --- | --- | --- |
| COc1c[nH+]c([N+](=O)[O-])cn1 | N | 202.3 |
| COc1cnc([N+](=O)[O-])c[nH+]1 | N | 198.8 |
| C[OH+]c1cnc([N+](=O)[O-])cn1 | O | 166.2 |

CP(C)(=O)C1CC(Cl)CO1

| ion formed | atom | proton affinity (kcal/mol) |
| --- | --- | --- |
| CP(C)(=[OH+])C1CC(Cl)CO1 | O | 221.6 |

C=CCCS(=O)(=O)C=C

| ion formed | atom | proton affinity (kcal/mol) |
| --- | --- | --- |
| C=CCCS(=O)(=[OH+])C=C | O | 199.5 |

COC(=O)CC(CF)N=O

| ion formed | atom | proton affinity (kcal/mol) |
| --- | --- | --- |
| COC(=[OH+])CC(CF)N=O | O | 202.1 |
| C[OH+]C(=O)CC(CF)N=O | O | 180.7 |

C=CC(N=C=O)OC(C)=O

| ion formed | atom | proton affinity (kcal/mol) |
| --- | --- | --- |
| C=CC([NH+]=C=O)OC(C)=O | N | 191.9 |
| C=CC(N=C=[OH+])OC(C)=O | O | 172.9 |